# Conformers, computed (isolated molecules, atoms numbered as in the SMILES, hydrogens last, ±0.004 eV)

## C[C@@H](C/C=N\[C@@]12CCCC[C@H]1NCCC2)c1ncn[nH]1

{"conformer": "1", "shape": "C1-C2-C3-C4 -173°; C2-C3-C4-N5 -135°; C4-N5-C6-C7 65°; C1-C2-C16-N17 140°; N5 on C6 axial; C15 on C6 equatorial; N12 on C11 equatorial; N5 on C6 axial; C7 on C6 equatorial; C10 on C11 equatorial", "delta_e_ev": 0.000}
{"conformer": "2", "shape": "C1-C2-C3-C4 64°; C2-C3-C4-N5 133°; C4-N5-C6-C7 59°; C1-C2-C16-N17 155°; N5 on C6 axial; C15 on C6 equatorial; N12 on C11 equatorial; N5 on C6 axial; C7 on C6 equatorial; C10 on C11 equatorial", "delta_e_ev": 0.004}
{"conformer": "3", "shape": "C1-C2-C3-C4 -61°; C2-C3-C4-N5 -106°; C4-N5-C6-C7 57°; C1-C2-C16-N17 -61°; N5 on C6 axial; C15 on C6 equatorial; N12 on C11 equatorial; N5 on C6 axial; C7 on C6 equatorial; C10 on C11 equatorial", "delta_e_ev": 0.018}
{"conformer": "4", "shape": "C1-C2-C3-C4 61°; C2-C3-C4-N5 135°; C4-N5-C6-C7 58°; C1-C2-C16-N17 -40°; N5 on C6 axial; C15 on C6 equatorial; N12 on C11 equatorial; N5 on C6 axial; C7 on C6 equatorial; C10 on C11 equatorial", "delta_e_ev": 0.033}
{"conformer": "5", "shape": "C1-C2-C3-C4 174°; C2-C3-C4-N5 78°; C4-N5-C6-C7 33°; C1-C2-C16-N17 -46°; N5 on C6 axial; C15 on C6 equatorial; N12 on C11 equatorial; N5 on C6 axial; C7 on C6 equatorial; C10 on C11 equatorial", "delta_e_ev": 0.056}

## CC(=O)N[C@@H]1COC[C@@H](N(C)[C@@H]2CCC[C@@H]2OC(F)(F)F)C1

{"conformer": "1", "shape": "C1-C2-N4-C5 -179°; C2-N4-C5-C6 -157°; C8-C9-N10-C11 -77°; C9-N10-C12-C13 -102°; C15-C16-O17-C18 103°; N4 on C5 axial; N10 on C9 equatorial", "delta_e_ev": 0.000}
{"conformer": "2", "shape": "C1-C2-N4-C5 179°; C2-N4-C5-C6 -158°; C8-C9-N10-C11 47°; C9-N10-C12-C13 -77°; C15-C16-O17-C18 154°; N4 on C5 axial; N10 on C9 equatorial", "delta_e_ev": 0.099}
{"conformer": "3", "shape": "C1-C2-N4-C5 -176°; C2-N4-C5-C6 -79°; C8-C9-N10-C11 -15°; C9-N10-C12-C13 -56°; C15-C16-O17-C18 97°; N4 on C5 equatorial; N10 on C9 axial", "delta_e_ev": 0.122}
{"conformer": "4", "shape": "C1-C2-N4-C5 -176°; C2-N4-C5-C6 -74°; C8-C9-N10-C11 42°; C9-N10-C12-C13 63°; C15-C16-O17-C18 92°; N4 on C5 axial; N10 on C9 equatorial", "delta_e_ev": 0.149}
{"conformer": "5", "shape": "C1-C2-N4-C5 -173°; C2-N4-C5-C6 -73°; C8-C9-N10-C11 48°; C9-N10-C12-C13 -55°; C15-C16-O17-C18 97°", "delta_e_ev": 0.208}

## CC(=O)N[C@@H]1COC[C@@H](N(C)[C@H]2CCC[C@H]2OC(F)(F)F)C1

{"conformer": "1", "shape": "C1-C2-N4-C5 -177°; C2-N4-C5-C6 -160°; C8-C9-N10-C11 65°; C9-N10-C12-C13 106°; C15-C16-O17-C18 -103°; N4 on C5 axial; N10 on C9 equatorial", "delta_e_ev": 0.000}
{"conformer": "2", "shape": "C1-C2-N4-C5 180°; C2-N4-C5-C6 -161°; C8-C9-N10-C11 -77°; C9-N10-C12-C13 -71°; C15-C16-O17-C18 -89°; N4 on C5 axial; N10 on C9 equatorial", "delta_e_ev": 0.065}
{"conformer": "3", "shape": "C1-C2-N4-C5 -173°; C2-N4-C5-C6 -71°; C8-C9-N10-C11 49°; C9-N10-C12-C13 -171°; C15-C16-O17-C18 -99°", "delta_e_ev": 0.127}
{"conformer": "4", "shape": "C1-C2-N4-C5 -172°; C2-N4-C5-C6 -72°; C8-C9-N10-C11 48°; C9-N10-C12-C13 173°; C15-C16-O17-C18 -158°", "delta_e_ev": 0.251}
{"conformer": "5", "shape": "C1-C2-N4-C5 -178°; C2-N4-C5-C6 -68°; C8-C9-N10-C11 171°; C9-N10-C12-C13 173°; C15-C16-O17-C18 -100°", "delta_e_ev": 0.262}

## CC(=O)N[C@@H]1COC[C@H](N(C)[C@@H]2CCC[C@H]2OC(F)(F)F)C1

{"conformer": "1", "shape": "C1-C2-N4-C5 -179°; C2-N4-C5-C6 -81°; C8-C9-N10-C11 -65°; C9-N10-C12-C13 -40°; C15-C16-O17-C18 -103°; N4 on C5 equatorial; N10 on C9 equatorial", "delta_e_ev": 0.000}
{"conformer": "2", "shape": "C1-C2-N4-C5 178°; C2-N4-C5-C6 -81°; C8-C9-N10-C11 -86°; C9-N10-C12-C13 51°; C15-C16-O17-C18 -96°; N4 on C5 equatorial; N10 on C9 equatorial", "delta_e_ev": 0.012}
{"conformer": "3", "shape": "C1-C2-N4-C5 177°; C2-N4-C5-C6 65°; C8-C9-N10-C11 -66°; C9-N10-C12-C13 -40°; C15-C16-O17-C18 -143°; N4 on C5 equatorial; N10 on C9 equatorial", "delta_e_ev": 0.031}
{"conformer": "4", "shape": "C1-C2-N4-C5 178°; C2-N4-C5-C6 66°; C8-C9-N10-C11 152°; C9-N10-C12-C13 -95°; C15-C16-O17-C18 -94°; N4 on C5 equatorial; N10 on C9 equatorial", "delta_e_ev": 0.032}
{"conformer": "5", "shape": "C1-C2-N4-C5 -175°; C2-N4-C5-C6 -157°; C8-C9-N10-C11 -80°; C9-N10-C12-C13 -73°; C15-C16-O17-C18 -136°; N4 on C5 equatorial; N10 on C9 equatorial", "delta_e_ev": 0.050}